# Deprotonation enthalpies of CC(=O)Oc1cnc(C(=O)O)cn1, calculated (gas phase, 298.15 K, ±0.02 eV)

ion formed	atom	deprotonation enthalpy (eV)
CC(=O)Oc1cnc(C(=O)[O-])cn1	O	14.546
[CH2-]C(=O)Oc1cnc(C(=O)O)cn1	C	14.913